## Bonds broken and formed, computed (isolated molecules, 298.15 K, bond dissociation enthalpies in kJ/mol, from a machine-learned potential, ±2 kJ/mol)

CC(=O)NCC(=S)OCC(F)F + ClCl (chlorine) → Cl (hydrogen chloride) + CC(=O)NCC(=S)OCC(F)(F)Cl: ΔH -117 kJ/mol
  broken: H-C in CC(=O)NCC(=S)OCC(F)F 428, Cl-Cl in ClCl (chlorine) 242
  formed: H-Cl in Cl (hydrogen chloride) 431, C-Cl in CC(=O)NCC(=S)OCC(F)(F)Cl 356